Computed bond dissociation enthalpy by substituent (isolated molecules, 298.15 K, from a machine-learned potential, ±2 kJ/mol):

| substituent | molecule | product | bond dissociation enthalpy (kJ/mol) |
| --- | --- | --- | --- |
| acetamido | CC(=O)NCC(O)[Si](C)(C)C | [CH2][Si](C)(C)C(O)CNC(C)=O + [H] | 420.4 |
| trimethylsilyl | C[Si](C)(C)CC(O)[Si](C)(C)C | [CH2][Si](C)(C)C(O)C[Si](C)(C)C + [H] | 420.9 |
| benzyl | C[Si](C)(C)C(O)CCc1ccccc1 | [CH2][Si](C)(C)C(O)CCc1ccccc1 + [H] | 421.8 |
| methylsulfonyl | C[Si](C)(C)C(O)CS(C)(=O)=O | [CH2][Si](C)(C)C(O)CS(C)(=O)=O + [H] | 422.0 |
| chloromethyl | C[Si](C)(C)C(O)CCCl | [CH2][Si](C)(C)C(O)CCCl + [H] | 422.1 |
| dimethylamino | CN(C)CC(O)[Si](C)(C)C | [CH2][Si](C)(C)C(O)CN(C)C + [H] | 422.3 |
| ethyl | CCCC(O)[Si](C)(C)C | [CH2][Si](C)(C)C(O)CCC + [H] | 422.6 |
| difluoromethyl | C[Si](C)(C)C(O)CC(F)F | [CH2][Si](C)(C)C(O)CC(F)F + [H] | 423.4 |